## Bonds broken and formed (calculated, isolated molecules, 298.15 K, bond dissociation enthalpies in kJ/mol, from a machine-learned potential, ±1.9 kJ/mol)

NC=CC=CBr + C → CN + C=CC=CBr
Broken: N-C in NC=CC=CBr 437.2, C-H in C 438.0
Formed: N-C in CN 352.4, C-H in C=CC=CBr 467.6
ΔH = 875.2 - 820.0 = 55.2 kJ/mol

C=CCCC(N)=O + Br → NBr + C=CCCC=O
Broken: N-C in C=CCCC(N)=O 412.3, Br-H in Br 364.7
Formed: N-Br in NBr 217.8, C-H in C=CCCC=O 373.1
ΔH = 777.0 - 590.9 = 186.1 kJ/mol